Conformers (calculated, gas phase, atoms numbered as in the SMILES, hydrogens last, ±0.4 kJ/mol):

CC(C)(C)/C=N/C(=O)COC(F)(F)F

conformer	shape	relative energy (kJ/mol)
1	C1-C2-C5-N6 0°; C5-N6-C7-O8 63°; N6-C7-C9-O10 31°; C7-C9-O10-C11 86°; C9-O10-C11-F12 -53°	0.00
2	C1-C2-C5-N6 -121°; C5-N6-C7-O8 -44°; N6-C7-C9-O10 -177°; C7-C9-O10-C11 93°; C9-O10-C11-F12 -173°	2.31
3	C1-C2-C5-N6 3°; C5-N6-C7-O8 67°; N6-C7-C9-O10 40°; C7-C9-O10-C11 -162°; C9-O10-C11-F12 -57°	3.07
4	C1-C2-C5-N6 -2°; C5-N6-C7-O8 59°; N6-C7-C9-O10 38°; C7-C9-O10-C11 -125°; C9-O10-C11-F12 59°	4.11
5	C1-C2-C5-N6 -122°; C5-N6-C7-O8 1°; N6-C7-C9-O10 180°; C7-C9-O10-C11 180°; C9-O10-C11-F12 60°	6.53

CC(C)(C)/C=N/C(=O)Cc1ccco1

conformer	shape	relative energy (kJ/mol)
1	C1-C2-C5-N6 -118°; C5-N6-C7-O8 70°; N6-C7-C9-C10 43°; C7-C9-C10-C11 -116°	0.00
2	C1-C2-C5-N6 122°; C5-N6-C7-O8 68°; N6-C7-C9-C10 41°; C7-C9-C10-C11 -115°	0.17

CC(C)(C)/C=N\C(=O)Cc1ccco1

conformer	shape	relative energy (kJ/mol)
1	C1-C2-C5-N6 116°; C5-N6-C7-O8 82°; N6-C7-C9-C10 47°; C7-C9-C10-C11 -90°	0.00
2	C1-C2-C5-N6 126°; C5-N6-C7-O8 80°; N6-C7-C9-C10 16°; C7-C9-C10-C11 -106°	0.96
3	C1-C2-C5-N6 -156°; C5-N6-C7-O8 -71°; N6-C7-C9-C10 -59°; C7-C9-C10-C11 83°	1.90